Calculated heats of reaction (gas phase, 298.15 K, machine-learned potential, ±0.8 kcal/mol)

reaction: type | reaction enthalpy (kcal/mol) | ΔG (kcal/mol)
- O=c1cc(Oc2ccccc2)cc[nH]1 + nitric acid, O[N+](=O)[O-] ⇌ O=c1cc(Oc2ccc([N+](=O)[O-])cc2)cc[nH]1 + water, O: nitration of the aromatic ring with nitric acid | -29.4 | -27.8
- O=c1cc(Oc2ccccc2)cc[nH]1 + chlorine, ClCl ⇌ O=c1cc(Oc2ccccc2)c(Cl)c[nH]1 + hydrogen chloride, Cl: chlorination of the aromatic ring | -24.5 | -24.0
- O=c1cc(Oc2ccccc2)cc[nH]1 + nitric acid, O[N+](=O)[O-] ⇌ O=c1cc(Oc2ccccc2)c([N+](=O)[O-])c[nH]1 + water, O: nitration of the aromatic ring with nitric acid | -22.7 | -21.2
- O=c1cc(Oc2ccccc2)cc[nH]1 + chlorine, ClCl ⇌ O=c1cc(Oc2ccc(Cl)cc2)cc[nH]1 + hydrogen chloride, Cl: chlorination of the aromatic ring | -28.6 | -27.9
- CC(C)CC(=O)OC(=O)COC(F)(F)F + chlorine, ClCl ⇌ CC(CCl)CC(=O)OC(=O)COC(F)(F)F + hydrogen chloride, Cl: chlorination of a saturated carbon | -28.3 | -27.1
- CC(C)CC(=O)OC(=O)COC(F)(F)F + water, O ⇌ CC(C)CC(=O)O + O=C(O)COC(F)(F)F: hydrolysis of the C(=O)-O bond | -9.5 | -11.7
- CC(C)CC(=O)OC(=O)COC(F)(F)F + chlorine, ClCl ⇌ CC(C)(Cl)CC(=O)OC(=O)COC(F)(F)F + hydrogen chloride, Cl: chlorination of a saturated carbon | -31.2 | -29.8
- CC(C)CC(=O)OC(=O)COC(F)(F)F + methane, C ⇌ ethane, CC + CCCC(=O)OC(=O)COC(F)(F)F: exchange of groups with methane | 3.8 | 2.7
- Cc1ccc(C=CC(O)C(F)F)cc1 + hydrogen chloride, Cl ⇌ Cc1ccc(CC(Cl)C(O)C(F)F)cc1: addition of hydrogen chloride to the C=C bond | -12.1 | -0.8
- Cc1ccc(C=CC(O)C(F)F)cc1 ⇌ Cc1ccc(C=CC(=O)C(F)F)cc1 + hydrogen, [H][H]: loss of hydrogen from the alcohol | 17.6 | 8.5
- Cc1ccc(C=CC(O)C(F)F)cc1 + water, O ⇌ Cc1ccc(CC(O)C(O)C(F)F)cc1: addition of water to the C=C bond | -10.5 | 1.5
- Cc1ccc(C=CC(O)C(F)F)cc1 + bromine, BrBr ⇌ Cc1ccc(C(Br)C(Br)C(O)C(F)F)cc1: addition of bromine to the C=C bond | -25.2 | -12.8